# Electron affinities of radicals, calculated (isolated molecules, 298.15 K, ±2 kJ/mol)

radical         anion            electron affinity (kJ/mol)
[C]#CN=CC=CCOC  [C-]#CN=CC=CCOC  271